Calculated bond dissociation enthalpy by substituent (isolated molecules, 298.15 K, ±0.6 kcal/mol)

substituent  molecule                  product                           bond dissociation enthalpy (kcal/mol)
carboxy      CC(C)(C)C1CCN(C(=O)O)CC1  CC(C)(C)[C]1CCN(C(=O)O)CC1 + [H]  97.5
carbamoyl    CC(C)(C)C1CCN(C(N)=O)CC1  CC(C)(C)[C]1CCN(C(N)=O)CC1 + [H]  97.1
methyl       CN1CCC(C(C)(C)C)CC1       CN1CC[C](C(C)(C)C)CC1 + [H]       97.4
formyl       CC(C)(C)C1CCN(C=O)CC1     CC(C)(C)[C]1CCN(C=O)CC1 + [H]     97.6
amino        CC(C)(C)C1CCN(N)CC1       CC(C)(C)[C]1CCN(N)CC1 + [H]       97.6